# Calculated interaction energies (isolated molecules, molecules kept rigid in the shapes that they have in contact, zero with the same shapes far apart, ±0.4 kJ/mol)

## methane (C) and carbon disulfide (S=C=S), C···S

distance (Å),energy (kJ/mol)
3.49,-2
3.69,-4
3.89,-4
4.09,-4
4.29,-4
4.59,-3
4.89,-2
5.39,-1
5.89,-1
6.89,0
7.89,0
9.89,0

## C=CCCCBr and aniline (Nc1ccccc1), Br···N

distance (Å),energy (kJ/mol)
3.28,-17
3.48,-26
3.68,-29
3.88,-27
4.08,-24
4.38,-19
4.68,-15
5.18,-9
5.68,-6
6.68,-3
7.68,-1
9.68,0